Distorted molecules: computed positions (Å) and forces (meV/Å, ±9); atoms in the order of the SMILES, hydrogens last

## O=C1N[C@@H](F)[C@@H]1[C@H]1CO1

Energy above the relaxed shape: 346 meV

atom,x (Å),y (Å),z (Å),Fx (meV/Å),Fy (meV/Å),Fz (meV/Å)
O1,2.212,-0.048,0.640,4862,2776,2694
C2,1.286,-0.536,0.207,-5170,-3652,-4046
N3,1.110,-1.374,-0.954,-751,925,1915
C4,-0.338,-1.374,-0.846,741,522,-638
F5,-0.854,-2.619,-0.702,-334,-502,53
C6,-0.269,-0.557,0.446,1369,615,44
C7,-0.901,0.804,0.426,-919,-985,-454
C8,-0.215,2.021,0.753,-374,1444,367
O9,-0.469,1.691,-0.623,32,-310,373
H10,1.725,-1.611,-1.708,50,-1,-221
H11,-0.834,-0.874,-1.681,-123,-189,78
H12,-0.525,-1.113,1.337,-241,-205,124
H13,-1.983,0.744,0.550,112,306,-53
H14,0.815,1.986,1.060,253,-7,-16
H15,-0.805,2.889,1.116,495,-738,-222

Bond to hydrogen, length, relaxed length, force on H away from its neighbour:
N3–H10 1.001 1.007 197
C4–H11 1.092 1.086 -90
C6–H12 1.081 1.090 265
C7–H13 1.091 1.084 -134
C8–H14 1.075 1.082 238
C8–H15 1.111 1.081 -912

## C=C(C)[C@@H]1C[C@@H]1Br

Energy above the relaxed shape: 258 meV

atom,x (Å),y (Å),z (Å),Fx (meV/Å),Fy (meV/Å),Fz (meV/Å)
C1,-0.318,-1.359,1.228,17,-2,4
C2,0.408,-0.465,0.556,-24,-47,43
C3,1.851,-0.684,0.216,11,10,9
C4,-0.150,0.832,0.092,-12,-187,-237
C5,-1.615,1.026,-0.197,12,-219,-216
C6,-0.632,1.020,-1.323,-22,-1193,-731
Br7,-0.629,-0.596,-2.665,4,1774,1486
H8,-1.356,-1.183,1.469,2,5,1
H9,0.119,-2.295,1.551,-15,11,-9
H10,2.469,0.124,0.612,-6,-2,0
H11,2.214,-1.626,0.621,-6,0,-3
H12,1.985,-0.695,-0.867,-4,5,-15
H13,0.380,1.698,0.471,53,12,-40
H14,-2.081,1.964,0.062,-32,27,-54
H15,-2.246,0.154,-0.112,11,-4,50
H16,-0.397,1.939,-1.835,10,-191,-288

Bond to hydrogen, length, relaxed length, force on H away from its neighbour:
C1–H8 1.080 1.080 -1
C1–H9 1.082 1.082 -18
C3–H10 1.092 1.092 -5
C3–H11 1.088 1.088 -3
C3–H12 1.091 1.091 14
C4–H13 1.084 1.084 22
C5–H14 1.079 1.079 24
C5–H15 1.080 1.080 1
C6–H16 1.078 1.078 -24

## CS(=O)(=O)C(=O)C(=O)Cl

Energy above the relaxed shape: 5456 meV

atom,x (Å),y (Å),z (Å),Fx (meV/Å),Fy (meV/Å),Fz (meV/Å)
C1,-1.606,0.914,0.687,9445,2498,8618
S2,-0.181,-0.459,0.673,-10903,-2987,5128
O3,0.414,-0.385,2.034,73,-781,-2855
O4,-1.273,-1.628,0.069,5106,3374,1888
C5,0.639,0.100,-0.610,6395,-1737,-3708
O6,0.516,1.149,-1.100,-1244,2901,-1107
C7,1.876,-0.812,-1.096,-2946,-6161,6296
O8,1.975,-1.954,-0.351,271,6331,-4587
Cl9,2.591,-0.228,-2.428,1351,-22,-1253
H10,-2.024,0.715,1.656,-861,-326,-216
H11,-0.855,1.957,0.881,-2571,-2788,-795
H12,-1.975,0.873,-0.163,-4115,-301,-7409

Bond to hydrogen, length, relaxed length, force on H away from its neighbour:
C1–H10 1.074 1.090 201
C1–H11 1.300 1.085 -3841
C1–H12 0.928 1.085 8440

## CP(C)(=O)CN

Energy above the relaxed shape: 540 meV

atom,x (Å),y (Å),z (Å),Fx (meV/Å),Fy (meV/Å),Fz (meV/Å)
C1,0.630,1.922,0.286,-7706,-1676,4678
P2,-0.216,0.435,-0.408,883,543,-225
C3,-1.663,0.053,0.587,73,270,141
O4,-0.493,0.568,-1.854,-134,-101,-27
C5,0.961,-0.904,-0.070,-63,-76,-5
N6,0.429,-2.116,-0.683,-1,-12,-2
H7,1.445,2.134,-0.170,5322,1456,-2918
H8,0.725,1.733,1.407,388,281,-1388
H9,-0.167,2.729,0.236,1203,-664,-239
H10,-2.409,0.831,0.432,-21,-12,10
H11,-1.414,-0.010,1.645,-18,-6,3
H12,-2.065,-0.901,0.252,80,14,-43
H13,1.937,-0.580,-0.455,-19,10,-2
H14,1.056,-1.044,1.008,5,-6,7
H15,0.263,-1.945,-1.668,4,-2,21
H16,1.091,-2.875,-0.610,5,-20,-11

Bond to hydrogen, length, relaxed length, force on H away from its neighbour:
C1–H7 0.958 1.087 6241
C1–H8 1.141 1.090 -1378
C1–H9 1.135 1.089 -1306
C3–H10 1.089 1.089 4
C3–H11 1.089 1.089 -1
C3–H12 1.088 1.088 -29
C5–H13 1.098 1.098 -13
C5–H14 1.091 1.091 8
N6–H15 1.013 1.013 -21
N6–H16 1.010 1.010 18

## C/C(=C/c1ccc(N)cc1)c1ccc(C)cc1

Energy above the relaxed shape: 580 meV

atom,x (Å),y (Å),z (Å),Fx (meV/Å),Fy (meV/Å),Fz (meV/Å)
C1,0.091,-2.436,2.812,-6084,-1392,-7514
C2,0.196,-1.322,1.733,580,-274,1237
C3,1.103,-0.358,1.970,23,194,-212
C4,1.480,0.781,1.119,4,13,15
C5,1.504,0.727,-0.280,16,5,36
C6,1.884,1.825,-1.035,-5,-6,3
C7,2.258,3.021,-0.420,-9,7,46
N8,2.578,4.147,-1.184,24,17,-30
C9,2.253,3.083,0.974,8,-4,-30
C10,1.880,1.976,1.723,0,-4,-40
C11,-0.709,-1.334,0.557,7,-318,289
C12,-0.826,-2.466,-0.250,-3,-33,-9
C13,-1.683,-2.478,-1.345,27,-11,10
C14,-2.464,-1.368,-1.656,-19,7,-13
C15,-3.419,-1.394,-2.816,-4,5,-10
C16,-2.359,-0.242,-0.839,60,5,32
C17,-1.497,-0.222,0.249,-38,22,2
H18,0.232,-3.412,2.241,237,920,1012
H19,-1.023,-2.496,3.054,1427,101,287
H20,0.667,-2.335,3.570,3748,711,4859
H21,1.637,-0.413,2.913,18,32,-5
H22,1.231,-0.189,-0.784,0,-8,-5
H23,1.894,1.755,-2.115,2,2,-12
H24,3.183,4.802,-0.717,-10,-10,-4
H25,2.921,3.932,-2.106,-9,5,18
H26,2.543,4.000,1.471,3,6,-1
H27,1.890,2.042,2.803,4,2,21
H28,-0.228,-3.342,-0.034,4,4,1
H29,-1.742,-3.362,-1.966,-5,-4,-3
H30,-3.527,-0.404,-3.257,4,-2,1
H31,-4.409,-1.721,-2.496,-4,-2,4
H32,-3.079,-2.079,-3.590,2,2,5
H33,-2.956,0.634,-1.060,-5,3,-1
H34,-1.423,0.664,0.864,0,4,11

Bond to hydrogen, length, relaxed length, force on H away from its neighbour:
C1–H18 1.140 1.092 -1266
C1–H19 1.142 1.091 -1337
C1–H20 0.957 1.089 6177
C3–H21 1.085 1.085 3
C5–H22 1.081 1.081 9
C6–H23 1.082 1.082 12
N8–H24 1.007 1.007 -14
N8–H25 1.007 1.007 -21
C9–H26 1.083 1.083 5
C10–H27 1.082 1.082 21
C12–H28 1.082 1.082 -1
C13–H29 1.082 1.082 5
C15–H30 1.089 1.089 -3
C15–H31 1.091 1.091 5
C15–H32 1.088 1.088 -4
C16–H33 1.083 1.083 5
C17–H34 1.081 1.081 10

## O=C(O)CCC(=O)/C=C(\O)C(F)(F)F

Energy above the relaxed shape: 1907 meV

atom,x (Å),y (Å),z (Å),Fx (meV/Å),Fy (meV/Å),Fz (meV/Å)
O1,2.423,1.224,0.719,799,37,-1299
C2,2.384,0.468,1.654,719,2300,-325
O3,3.488,-0.050,2.223,-489,-289,122
C4,1.115,0.331,2.309,1241,-8921,1830
C5,-0.101,0.423,1.567,-1605,2472,-1194
C6,-0.210,-0.294,0.245,387,-227,-7
O7,0.491,-1.280,0.005,-18,57,26
C8,-1.182,0.198,-0.719,-19,13,137
C9,-1.313,-0.432,-1.906,5,-20,17
O10,-0.625,-1.489,-2.294,0,-6,-7
C11,-2.299,0.020,-2.961,4,18,-29
F12,-2.982,1.091,-2.562,-6,12,13
F13,-1.670,0.331,-4.092,5,-7,5
F14,-3.173,-0.947,-3.231,-1,-16,4
H15,4.239,0.303,1.731,-104,-6,-77
H16,1.124,0.439,3.346,-140,1030,1566
H17,1.182,-1.074,2.459,12,3245,-244
H18,-1.007,0.201,2.133,217,-20,170
H19,-0.098,1.496,1.377,-1019,327,-706
H20,-1.785,1.061,-0.496,6,8,0
H21,-0.016,-1.698,-1.543,4,-8,-2

Bond to hydrogen, length, relaxed length, force on H away from its neighbour:
O3–H15 0.965 0.965 -44
C4–H16 1.043 1.092 1663
C4–H17 1.415 1.087 -3248
C5–H18 1.091 1.091 -88
C5–H19 1.090 1.090 442
C8–H20 1.076 1.076 3
O10–H21 0.989 0.989 3